Calculated vibrations (gas phase, harmonic):

**N#CC/N=C\C=C/c1ccc(N)cc1, C11H11N3**

Harmonic vibrations (cm^-1): 27, 45, 49, 83, 136, 171, 228, 234, 296, 310, 349, 358, 396, 419, 435, 479, 518, 575, 591, 615, 646, 702, 736, 774, 790, 832, 852, 856, 910, 962, 976, 990, 993, 1009, 1022, 1031, 1087, 1107, 1149, 1201, 1223, 1255, 1264, 1318, 1342, 1351, 1359, 1381, 1452, 1471, 1499, 1557, 1618, 1644, 1655, 1670, 1681, 2293, 3040, 3116, 3134, 3148, 3172, 3176, 3186, 3188, 3199, 3576, 3682
Zero-point energy: 524 kJ/mol
Entropy at 298.15 K (vibrations below 60 cm^-1 counted as 60): 475.4 J/(mol K)
Rotational constants (GHz): 2.281, 0.262, 0.242

**N#CC/N=C\C=C\c1ccc(N)cc1, C11H11N3**

Harmonic vibrations (cm^-1): 29, 36, 62, 84, 137, 162, 208, 217, 286, 318, 343, 352, 365, 412, 421, 468, 515, 548, 570, 576, 649, 690, 731, 808, 824, 832, 862, 869, 906, 954, 968, 974, 992, 1005, 1020, 1030, 1086, 1148, 1160, 1199, 1245, 1254, 1296, 1323, 1338, 1346, 1353, 1363, 1410, 1474, 1494, 1558, 1622, 1651, 1659, 1668, 1683, 2290, 3036, 3110, 3117, 3135, 3171, 3175, 3187, 3192, 3199, 3579, 3686
Zero-point energy: 523 kJ/mol
Entropy at 298.15 K (vibrations below 60 cm^-1 counted as 60): 479.3 J/(mol K)
Rotational constants (GHz): 1.709, 0.276, 0.244

**N#CC/N=C/C=C\c1cccs1, C9H8N2S**

Harmonic vibrations (cm^-1): 30, 42, 57, 120, 158, 204, 211, 254, 299, 346, 425, 444, 521, 535, 583, 628, 664, 716, 757, 790, 795, 857, 873, 916, 924, 945, 996, 1022, 1043, 1070, 1095, 1128, 1148, 1242, 1272, 1286, 1348, 1384, 1395, 1446, 1470, 1480, 1564, 1646, 1689, 2288, 3066, 3088, 3104, 3159, 3195, 3220, 3232, 3256
Zero-point energy: 391 kJ/mol
Entropy at 298.15 K (vibrations below 60 cm^-1 counted as 60): 447.5 J/(mol K)
Rotational constants (GHz): 1.560, 0.434, 0.351

**N#CC/N=C\C=C/c1cccs1, C9H8N2S**

Harmonic vibrations (cm^-1): 29, 47, 51, 94, 166, 192, 234, 250, 347, 352, 438, 486, 517, 571, 587, 624, 676, 718, 758, 779, 792, 858, 874, 910, 924, 987, 993, 1002, 1022, 1067, 1096, 1108, 1150, 1243, 1258, 1289, 1352, 1379, 1396, 1443, 1474, 1499, 1561, 1635, 1677, 2294, 3040, 3118, 3134, 3160, 3189, 3218, 3231, 3256
Zero-point energy: 392 kJ/mol
Entropy at 298.15 K (vibrations below 60 cm^-1 counted as 60): 446.6 J/(mol K)
Rotational constants (GHz): 2.500, 0.338, 0.306

**N#C/N=C\C=C\C1CC1, C7H8N2**

Harmonic vibrations (cm^-1): 36, 80, 115, 171, 182, 299, 302, 432, 456, 580, 610, 720, 793, 824, 838, 840, 919, 954, 972, 1018, 1019, 1056, 1085, 1096, 1132, 1200, 1213, 1230, 1301, 1335, 1411, 1421, 1478, 1514, 1628, 1680, 2239, 3145, 3150, 3151, 3153, 3169, 3198, 3239, 3253
Zero-point energy: 357 kJ/mol
Entropy at 298.15 K (vibrations below 60 cm^-1 counted as 60): 391.1 J/(mol K)
Rotational constants (GHz): 3.479, 0.811, 0.693

**N#C/N=C/C=C/S, C4H4N2S**

Harmonic vibrations (cm^-1): 80, 99, 202, 222, 289, 353, 362, 468, 538, 633, 814, 830, 964, 972, 1012, 1036, 1204, 1266, 1313, 1386, 1617, 1652, 2246, 2700, 3086, 3169, 3191
Zero-point energy: 190 kJ/mol
Entropy at 298.15 K (vibrations below 60 cm^-1 counted as 60): 358.5 J/(mol K)
Rotational constants (GHz): 25.938, 0.638, 0.623